Electron affinities of radicals, computed (gas phase, 298.15 K, machine-learned potential, ±0.02 eV)

| radical | anion | electron affinity (eV) |
| --- | --- | --- |
| N#C[CH]CC(F)c1ccc(N)cc1 | N#C[CH-]CC(F)c1ccc(N)cc1 | 1.743 |
| COC(=O)[C]1OC1C1CO1 | COC(=O)[C-]1OC1C1CO1 | 1.772 |
| [NH]c1cc(Cl)cc(C2CC2)c1 | [NH-]c1cc(Cl)cc(C2CC2)c1 | 1.983 |
| N#CCCC(F)c1ccc([NH])cc1 | N#CCCC(F)c1ccc([NH-])cc1 | 2.169 |
| CC(C)(C)C(C[O])CO | CC(C)(C)C(C[O-])CO | 2.608 |